Geometry (calculated, isolated molecules, Å, at the energy minimum):

**NCc1ccc2ccc(-c3ccccc3)nc2c1, C16H14N2**

32
NCc1ccc2ccc(-c3ccccc3)nc2c1
H -2.7994 1.1068 0.2335
H 3.7649 3.3516 -1.1436
C 2.8054 1.6108 -0.3856
H 5.2909 3.5700 0.6223
H 4.6048 2.3643 1.4711
C -3.2953 0.1720 0.4485
C -2.5699 -1.0153 0.3196
C -3.2028 -2.2260 0.6086
H -6.2823 -1.0844 1.4452
N 4.7860 2.6989 0.5336
H 4.5471 0.6438 -1.2102
C -1.1504 -0.9664 -0.1045
C 0.8020 0.2462 -0.2675
C 3.5018 0.5187 -0.9656
C 0.7777 -2.0246 -1.0836
C 1.4860 1.4662 -0.0406
H 0.9306 2.2772 0.4122
C -0.5369 -2.0931 -0.7159
C 1.5004 -0.8331 -0.8578
C -5.2481 -1.0657 1.1318
H 3.3960 -1.5011 -1.6458
H 1.2676 -2.8670 -1.5547
H -5.0036 -3.1949 1.2479
H -1.1136 -2.9852 -0.9069
C 2.8653 -0.6703 -1.1987
C -4.5319 -2.2506 1.0157
H 2.8436 3.6096 0.3330
N -0.5042 0.1650 0.1024
H -5.1757 1.0710 0.9363
C 3.5234 2.9155 -0.1718
C -4.6242 0.1456 0.8471
H -2.6551 -3.1556 0.5439

Rotational constants (GHz): 1.179, 0.192, 0.168

**NCc1ccc2ccc(C(=O)O)cc2n1, C11H10N2O2**

25
NCc1ccc2ccc(C(=O)O)cc2n1
H -1.2746 2.4194 1.9458
C 2.6265 -0.0912 2.4195
H -1.2748 -2.4349 -4.4293
H 0.3161 -1.4788 -1.6285
H 3.2329 0.8116 2.5210
H 0.8152 1.7875 3.1366
O -2.8345 -0.8829 -3.9196
C -1.8535 -1.1122 -3.2579
C -0.3683 -0.7157 -1.2907
C -2.3954 0.5926 -1.5426
C -0.9568 0.9780 0.3600
H 2.8748 -1.9713 1.7300
H -2.7947 2.0406 -0.0280
H 2.3511 -0.3802 3.4363
C -2.1231 1.2715 -0.3857
C 0.5254 1.2999 2.2154
O -0.9506 -2.0504 -3.6059
C -0.6206 1.6466 1.5631
C -0.0710 -0.0244 -0.0961
N 3.4393 -1.1382 1.8394
C -1.5082 -0.4104 -1.9976
C 1.3571 0.2776 1.6775
N 1.0757 -0.3611 0.5697
H 3.6911 -0.8752 0.8949
H -3.2789 0.8018 -2.1271

Rotational constants (GHz): 1.264, 0.342, 0.270

**NCc1ccc2ccc(C(N)=O)nc2c1, C11H11N3O**

26
NCc1ccc2ccc(C(N)=O)nc2c1
H -2.5369 3.0607 -0.8409
C 2.1743 -1.5079 -0.1804
C -1.5681 1.3588 -0.0142
H -0.6003 -3.3689 -0.7130
C 1.3973 -2.6578 -0.4361
N 4.3325 -0.5147 0.1436
O 4.2023 -2.7533 -0.2222
H 1.9007 -3.6041 -0.5585
C 3.6704 -1.6650 -0.0898
H 5.3307 -0.5353 0.2240
C -2.4338 0.2597 -0.2550
N -3.2703 2.7332 1.0648
C -0.2159 1.1481 0.0664
H -2.9403 2.5346 2.0003
H -1.3443 3.4319 0.3978
H 3.8081 0.3350 0.2460
C 0.3295 -0.1483 -0.1006
C 0.0387 -2.5177 -0.5181
H 0.4693 1.9646 0.2532
C -0.5381 -1.2396 -0.3487
H -2.5959 -1.8377 -0.6078
C -1.9335 -1.0030 -0.4192
C -2.1484 2.7400 0.1278
N 1.6792 -0.2992 -0.0173
H -3.4981 0.4426 -0.2951
H -3.7090 3.6433 1.0929

Rotational constants (GHz): 1.568, 0.310, 0.263

**NCc1ccc2ccc(C=O)cc2n1, C11H10N2O**

24
NCc1ccc2ccc(C=O)cc2n1
H -3.0707 -1.5720 0.1105
C -1.0884 -0.7703 -0.1846
C -2.3509 -0.8420 0.4569
N 3.6587 0.6459 -1.3957
H 3.1956 1.5449 -1.4379
C -0.7223 -1.6145 -1.2610
H 0.8302 -2.1066 -2.6417
C 1.4102 -0.4967 -1.3105
O -3.0536 1.8513 3.6593
C 2.7808 -0.3644 -1.9449
H -1.4253 -2.3525 -1.6246
C -0.4651 1.0344 1.3226
C 0.5155 -1.4793 -1.8185
H 3.2773 -1.3353 -1.8822
H 3.7878 0.4704 -0.4073
C -2.6516 -0.0030 1.4946
C -2.0078 1.8560 3.0512
H -3.6063 -0.0414 1.9990
H -1.2029 2.5658 3.3116
C -0.1332 0.1762 0.2510
H 2.6420 -0.1698 -3.0109
H 0.2721 1.7564 1.6505
N 1.1034 0.3012 -0.3175
C -1.6953 0.9456 1.9300

Rotational constants (GHz): 1.601, 0.388, 0.313